Calculated reaction enthalpies from bond strengths (isolated molecules, 298.15 K, bond dissociation enthalpies in kcal/mol, from a machine-learned potential, ±0.6 kcal/mol):

COC(=O)C(O)CC=O + CCl -> COC(C)=O + O=CCC(O)Cl; broken C-C in COC(=O)C(O)CC=O 88.6, C-Cl in CCl 83.6; formed C-C in COC(C)=O 94.5, C-Cl in O=CCC(O)Cl 82.5; ΔH 172.2 - 177.0 = -4.8 kcal/mol

NC(CCc1ccccc1)C(F)(F)F + O -> NC(CO)C(F)(F)F + Cc1ccccc1; broken C-C in NC(CCc1ccccc1)C(F)(F)F 79.3, O-H in O 118.6; formed C-O in NC(CO)C(F)(F)F 95.9, C-H in Cc1ccccc1 89.5; ΔH 197.9 - 185.4 = 12.5 kcal/mol

COc1cc2cccc(O)c2[nH]1 + OO -> COO + Oc1cc2cccc(O)c2[nH]1; broken O-C in COc1cc2cccc(O)c2[nH]1 108.9, O-O in OO 50.1; formed O-O in COO 44.1, C-O in Oc1cc2cccc(O)c2[nH]1 117.1; ΔH 159.0 - 161.2 = -2.2 kcal/mol

C#CC1CCCC(C(F)(F)F)O1 + S -> FC(F)(F)C1CCCC(S)O1 + C#C; broken C-C in C#CC1CCCC(C(F)(F)F)O1 119.8, S-H in S 90.9; formed C-S in FC(F)(F)C1CCCC(S)O1 73.4, C-H in C#C 133.2; ΔH 210.7 - 206.6 = 4.1 kcal/mol